**Computed conformers (gas phase, atoms numbered as in the SMILES, hydrogens last, ±0.4 kJ/mol)**

C/N=C\CCc1ccccc1:

conformer,shape,relative energy (kJ/mol)
1,N2-C3-C4-C5 -105°; C3-C4-C5-C6 69°; C4-C5-C6-C7 -91°,0.0
2,N2-C3-C4-C5 83°; C3-C4-C5-C6 62°; C4-C5-C6-C7 -97°,3.7
3,N2-C3-C4-C5 -101°; C3-C4-C5-C6 -179°; C4-C5-C6-C7 -89°,3.9
4,N2-C3-C4-C5 94°; C3-C4-C5-C6 61°; C4-C5-C6-C7 85°,4.5

O=C[C@H](/C=C/Cl)c1cccs1:

conformer,shape,relative energy (kJ/mol)
1,O1-C2-C3-C4 0°; C2-C3-C4-C5 -132°; C2-C3-C7-C8 50°,0.0
2,O1-C2-C3-C4 9°; C2-C3-C4-C5 124°; C2-C3-C7-C8 46°,1.7
3,O1-C2-C3-C4 -100°; C2-C3-C4-C5 -126°; C2-C3-C7-C8 -123°,3.0
4,O1-C2-C3-C4 -111°; C2-C3-C4-C5 16°; C2-C3-C7-C8 -94°,3.1
5,O1-C2-C3-C4 3°; C2-C3-C4-C5 -7°; C2-C3-C7-C8 82°,5.7

NC(=O)[C@H]1C=CCC[C@H]1N:

conformer,shape,relative energy (kJ/mol)
1,H11-N1-C2-O3 -160°; N1-C2-C4-C5 -124°; C8-C9-N10-H21 -53°; hydrogen bond N1-H···N10 2.00 Å,0.0
2,H11-N1-C2-O3 164°; N1-C2-C4-C5 -132°; C8-C9-N10-H21 -58°; hydrogen bond N1-H···N10 1.98 Å,4.2
3,H11-N1-C2-O3 -170°; N1-C2-C4-C5 -30°; C8-C9-N10-H21 175°,4.9
4,H11-N1-C2-O3 -168°; N1-C2-C4-C5 85°; C8-C9-N10-H21 52°,5.1
5,H11-N1-C2-O3 9°; N1-C2-C4-C5 167°; C8-C9-N10-H21 -170°,8.8

NC(=O)[C@H]1C=CCC[C@@H]1N:

conformer,shape,relative energy (kJ/mol)
1,H11-N1-C2-O3 170°; N1-C2-C4-C5 -154°; C8-C9-N10-H21 -59°; hydrogen bond N1-H···N10 1.99 Å,0.0
2,H11-N1-C2-O3 176°; N1-C2-C4-C5 -27°; C8-C9-N10-H21 -53°,5.8
3,H11-N1-C2-O3 -168°; N1-C2-C4-C5 69°; C8-C9-N10-H21 169°,6.5
4,H11-N1-C2-O3 179°; N1-C2-C4-C5 -16°; C8-C9-N10-H21 177°,10.5
5,H11-N1-C2-O3 -6°; N1-C2-C4-C5 71°; C8-C9-N10-H21 57°,14.6

OCCCCc1ccccc1:

conformer,shape,relative energy (kJ/mol)
1,H12-O1-C2-C3 180°; O1-C2-C3-C4 -62°; C2-C3-C4-C5 -180°; C3-C4-C5-C6 64°; C4-C5-C6-C7 -104°,0.0
2,H12-O1-C2-C3 -64°; O1-C2-C3-C4 -61°; C2-C3-C4-C5 180°; C3-C4-C5-C6 -62°; C4-C5-C6-C7 -71°,0.6
3,H12-O1-C2-C3 82°; O1-C2-C3-C4 -55°; C2-C3-C4-C5 -62°; C3-C4-C5-C6 78°; C4-C5-C6-C7 59°,0.9
4,H12-O1-C2-C3 179°; O1-C2-C3-C4 -64°; C2-C3-C4-C5 179°; C3-C4-C5-C6 179°; C4-C5-C6-C7 -93°,0.9
5,H12-O1-C2-C3 178°; O1-C2-C3-C4 55°; C2-C3-C4-C5 60°; C3-C4-C5-C6 59°; C4-C5-C6-C7 -115°,1.1

CSc1c[nH]c(C(C)C)n1:

conformer,shape,relative energy (kJ/mol)
1,C1-S2-C3-C4 130°; N5-C6-C7-C8 111°,0.0
2,C1-S2-C3-C4 126°; N5-C6-C7-C8 83°,0.4
3,C1-S2-C3-C4 133°; N5-C6-C7-C8 55°,1.6
4,C1-S2-C3-C4 180°; N5-C6-C7-C8 118°,2.8
5,C1-S2-C3-C4 179°; N5-C6-C7-C8 -62°,4.8